Tautomeric equilibria (calculated, isolated molecules, 298.15 K, ±0.8 kcal/mol):

{"tautomer_a": "OCc1ccc2nc(Cc3ccccc3)[nH]c2c1", "tautomer_b": "OCc1ccc2c(c1)NC(=Cc1ccccc1)N2", "delta_h_a_to_b_kcal_per_mol": 16.0, "delta_g_a_to_b_kcal_per_mol": 15.6}
{"tautomer_a": "OCc1ccc2nc(Cc3ccccc3)[nH]c2c1", "tautomer_b": "OCc1ccc2[nH]c(Cc3ccccc3)nc2c1", "delta_h_a_to_b_kcal_per_mol": -0.1, "delta_g_a_to_b_kcal_per_mol": 0.0}